Computed conformers of CCC[P@@H]c1ccco1 (isolated molecules, atoms numbered as in the SMILES, hydrogens last, machine-learned potential, ±0.1 kcal/mol):

conformer  shape                                                    ΔE (kcal/mol)
1          C1-C2-C3-P4 -180°; C2-C3-P4-C5 74°; C3-P4-C5-C6 -129°    0.00
2          C1-C2-C3-P4 -177°; C2-C3-P4-C5 -166°; C3-P4-C5-C6 -127°  0.46
3          C1-C2-C3-P4 -177°; C2-C3-P4-C5 -50°; C3-P4-C5-C6 -110°   0.60
4          C1-C2-C3-P4 -70°; C2-C3-P4-C5 85°; C3-P4-C5-C6 -138°     0.74
5          C1-C2-C3-P4 -65°; C2-C3-P4-C5 -43°; C3-P4-C5-C6 -108°    0.87